**Acidities, calculated (isolated molecules, 298.15 K, ±2 kJ/mol)**

CSc1cnccc1N:

ion formed: atom | deprotonation enthalpy (kJ/mol)
CSc1cnccc1[NH-]: N | 1475.3

CC(=S)S(C)(=O)=O:

[CH2-]S(=O)(=O)C(C)=S: C | 1483.3

CCc1c[nH]c2cc([N+](=O)[O-])ccc12:

CCc1c[n-]c2cc([N+](=O)[O-])ccc12: N | 1403.1

NC(=O)C1CCCC1:

[NH-]C(=O)C1CCCC1: N | 1506.2
NC(=O)[C-]1CCCC1: C | 1568.7